## Proton affinities (computed, gas phase, 298.15 K, ±0.4 kcal/mol)

### CC(O)=CO

{"ion_formed": "CC(O)=C[OH2+]", "atom": "O", "proton_affinity_kcal_per_mol": 184.6}
{"ion_formed": "CC([OH2+])=CO", "atom": "O", "proton_affinity_kcal_per_mol": 184.1}

### CN(C=CF)CP(C)C

{"ion_formed": "CN(C=CF)C[PH+](C)C", "atom": "P", "proton_affinity_kcal_per_mol": 231.4}
{"ion_formed": "C[NH+](C=CF)CP(C)C", "atom": "N", "proton_affinity_kcal_per_mol": 222.8}

### CNC(=O)CC1CO1

{"ion_formed": "CNC(=[OH+])CC1CO1", "atom": "O", "proton_affinity_kcal_per_mol": 218.8}

### COCC=C=CF

{"ion_formed": "C[OH+]CC=C=CF", "atom": "O", "proton_affinity_kcal_per_mol": 192.3}

### COCCC=N

{"ion_formed": "COCCC=[NH2+]", "atom": "N", "proton_affinity_kcal_per_mol": 226.6}